## Bond dissociation enthalpy by substituent (calculated, isolated molecules, 298.15 K, ±0.5 kcal/mol)

substituent,molecule,product,bond dissociation enthalpy (kcal/mol)
phenyl,CC(C)(C)N(C(=O)O)c1ccccc1,CC(C)(C)[N]c1ccccc1 + O=[C]O,86.2
trifluoromethoxy,CC(C)(C)N(OC(F)(F)F)C(=O)O,CC(C)(C)[N]OC(F)(F)F + O=[C]O,74.0
H,CC(C)(C)NC(=O)O,CC(C)(C)[NH] + O=[C]O,101.4
ethyl,CCN(C(=O)O)C(C)(C)C,CC[N]C(C)(C)C + O=[C]O,93.2
4-fluorophenyl,CC(C)(C)N(C(=O)O)c1ccc(F)cc1,CC(C)(C)[N]c1ccc(F)cc1 + O=[C]O,85.8
cyanomethyl,CC(C)(C)N(CC#N)C(=O)O,CC(C)(C)[N]CC#N + O=[C]O,93.7
propargyl,C#CCN(C(=O)O)C(C)(C)C,C#CC[N]C(C)(C)C + O=[C]O,94.3
mercapto,CC(C)(C)N(S)C(=O)O,CC(C)(C)[N]S + O=[C]O,76.3

substituent,molecule,product,bond dissociation enthalpy (kcal/mol)
4-nitrophenyl,CSCc1ccc([N+](=O)[O-])cc1,CS[CH]c1ccc([N+](=O)[O-])cc1 + [H],82.1
ethyl,CCCSC,CC[CH]SC + [H],92.8
methylthio,CSCSC,CS[CH]SC + [H],90.6
hydroxymethyl,CSCCO,CS[CH]CO + [H],94.1
silyl,CSC[SiH3],CS[CH][SiH3] + [H],87.9
dimethylamino,CSCN(C)C,CS[CH]N(C)C + [H],89.5
allyl,C=CCCSC,C=CC[CH]SC + [H],92.6
nitro,CSC[N+](=O)[O-],CS[CH][N+](=O)[O-] + [H],88.7
vinyl,C=CCSC,C=C[CH]SC + [H],82.2
oxiranyl,CSCC1CO1,CS[CH]C1CO1 + [H],91.9
ethynyl,C#CCSC,C#C[CH]SC + [H],82.3
methylsulfonyl,CSCS(C)(=O)=O,CS[CH]S(C)(=O)=O + [H],93.5

substituent,molecule,product,bond dissociation enthalpy (kcal/mol)
aminomethyl,NCc1cccc(CN)n1,NCc1c[c]cc(CN)n1 + [H],111.6
ethynyl,C#Cc1cccc(CN)n1,C#Cc1c[c]cc(CN)n1 + [H],112.1
hydroxymethyl,NCc1cccc(CO)n1,NCc1c[c]cc(CO)n1 + [H],111.9
nitro,NCc1cccc([N+](=O)[O-])n1,NCc1c[c]cc([N+](=O)[O-])n1 + [H],112.8
phenyl,NCc1cccc(-c2ccccc2)n1,NCc1c[c]cc(-c2ccccc2)n1 + [H],111.8
cyano,N#Cc1cccc(CN)n1,N#Cc1c[c]cc(CN)n1 + [H],112.5
isopropyl,CC(C)c1cccc(CN)n1,CC(C)c1c[c]cc(CN)n1 + [H],111.6
methylsulfonyl,CS(=O)(=O)c1cccc(CN)n1,CS(=O)(=O)c1c[c]cc(CN)n1 + [H],112.2
methylthio,CSc1cccc(CN)n1,CSc1c[c]cc(CN)n1 + [H],111.9
vinyl,C=Cc1cccc(CN)n1,C=Cc1c[c]cc(CN)n1 + [H],111.7
methoxy,COc1cccc(CN)n1,COc1c[c]cc(CN)n1 + [H],112.2
mercapto,NCc1cccc(S)n1,NCc1c[c]cc(S)n1 + [H],111.4